**Computed isomers (gas phase, 298.15 K, from a machine-learned potential, ±0.3 kcal/mol)**

C13H12N2O4:

isomer: ΔH relative to the lowest isomer listed (kcal/mol)
NC(=O)C#Cc1nc2c(o1)[C@@H](C=O)CC[C@@H](C=O)C2: 0.0
NC(=O)C#Cc1nc2c(o1)[C@@H](C=O)CC[C@H](C=O)C2: 1.5

C18H24N4O2:

CCOc1ccnc(O[C@@H](NCc2ccccc2)[C@@H]2CCCN2)n1: 0.0
CCOc1ccnc(O[C@@H](NCc2ccccc2)[C@H]2CCCN2)n1: 0.9